Bond dissociation enthalpies, calculated (isolated molecules, 298.15 K, from a machine-learned potential, ±2 kJ/mol)

**N#Cc1ccncc1N**

{"bond": "C-C", "radicals_formed": "[C]#N + Nc1[c]ccnc1", "bond_dissociation_enthalpy_kj_per_mol": 561}
{"bond": "C-H", "radicals_formed": "N#Cc1[c]cncc1N + [H]", "bond_dissociation_enthalpy_kj_per_mol": 479}
{"bond": "C-H", "radicals_formed": "N#Cc1c[c]ncc1N + [H]", "bond_dissociation_enthalpy_kj_per_mol": 458}
{"bond": "C-N", "radicals_formed": "N#Cc1[c]cncc1 + [NH2]", "bond_dissociation_enthalpy_kj_per_mol": 455}
{"bond": "C-H", "radicals_formed": "N#Cc1ccn[c]c1N + [H]", "bond_dissociation_enthalpy_kj_per_mol": 446}
{"bond": "N-H", "radicals_formed": "N#Cc1ccncc1[NH] + [H]", "bond_dissociation_enthalpy_kj_per_mol": 392}

**OCC=CC(O)C1CC1**

{"bond": "C-H", "radicals_formed": "OCC=CC(O)C1[CH]C1 + [H]", "bond_dissociation_enthalpy_kj_per_mol": 456}
{"bond": "C-H", "radicals_formed": "OCC=[C]C(O)C1CC1 + [H]", "bond_dissociation_enthalpy_kj_per_mol": 455}
{"bond": "C-H", "radicals_formed": "OCC=CC(O)[C]1CC1 + [H]", "bond_dissociation_enthalpy_kj_per_mol": 451}
{"bond": "C-H", "radicals_formed": "OC[C]=CC(O)C1CC1 + [H]", "bond_dissociation_enthalpy_kj_per_mol": 450}
{"bond": "O-H", "radicals_formed": "[O]C(C=CCO)C1CC1 + [H]", "bond_dissociation_enthalpy_kj_per_mol": 447}
{"bond": "O-H", "radicals_formed": "[O]CC=CC(O)C1CC1 + [H]", "bond_dissociation_enthalpy_kj_per_mol": 442}
{"bond": "C-C", "radicals_formed": "[CH2]O + [CH]=CC(O)C1CC1", "bond_dissociation_enthalpy_kj_per_mol": 410}
{"bond": "C-C", "radicals_formed": "[CH]=CCO + O[CH]C1CC1", "bond_dissociation_enthalpy_kj_per_mol": 404}
{"bond": "C-O", "radicals_formed": "[OH] + [CH2]C=CC(O)C1CC1", "bond_dissociation_enthalpy_kj_per_mol": 333}
{"bond": "C-O", "radicals_formed": "OCC=C[CH]C1CC1 + [OH]", "bond_dissociation_enthalpy_kj_per_mol": 333}
{"bond": "C-H", "radicals_formed": "O[CH]C=CC(O)C1CC1 + [H]", "bond_dissociation_enthalpy_kj_per_mol": 323}
{"bond": "C-C", "radicals_formed": "O[CH]C=CCO + [CH]1CC1", "bond_dissociation_enthalpy_kj_per_mol": 323}
{"bond": "C-H", "radicals_formed": "OCC=C[C](O)C1CC1 + [H]", "bond_dissociation_enthalpy_kj_per_mol": 309}

**C=C=CP(C)C**

{"bond": "C-H", "radicals_formed": "[CH2]P(C)C=C=C + [H]", "bond_dissociation_enthalpy_kj_per_mol": 410}
{"bond": "C-H", "radicals_formed": "[CH]=C=CP(C)C + [H]", "bond_dissociation_enthalpy_kj_per_mol": 370}
{"bond": "C-H", "radicals_formed": "C=C=[C]P(C)C + [H]", "bond_dissociation_enthalpy_kj_per_mol": 357}
{"bond": "C-P", "radicals_formed": "C=C=C[P]C + [CH3]", "bond_dissociation_enthalpy_kj_per_mol": 292}
{"bond": "C-P", "radicals_formed": "[CH]=C=C + C[P]C", "bond_dissociation_enthalpy_kj_per_mol": 272}

**NC=CC=CC(F)F**

{"bond": "C-C", "radicals_formed": "[CH]=CN + [CH]=CC(F)F", "bond_dissociation_enthalpy_kj_per_mol": 504}
{"bond": "C-H", "radicals_formed": "NC=CC=[C]C(F)F + [H]", "bond_dissociation_enthalpy_kj_per_mol": 474}
{"bond": "C-H", "radicals_formed": "N[C]=CC=CC(F)F + [H]", "bond_dissociation_enthalpy_kj_per_mol": 451}
{"bond": "C-C", "radicals_formed": "[CH]=CC=CN + F[CH]F", "bond_dissociation_enthalpy_kj_per_mol": 449}
{"bond": "C-H", "radicals_formed": "NC=[C]C=CC(F)F + [H]", "bond_dissociation_enthalpy_kj_per_mol": 446}
{"bond": "C-N", "radicals_formed": "[NH2] + [CH]=CC=CC(F)F", "bond_dissociation_enthalpy_kj_per_mol": 438}
{"bond": "C-F", "radicals_formed": "NC=CC=C[CH]F + [F]", "bond_dissociation_enthalpy_kj_per_mol": 421}
{"bond": "C-H", "radicals_formed": "NC=C[C]=CC(F)F + [H]", "bond_dissociation_enthalpy_kj_per_mol": 418}
{"bond": "C-H", "radicals_formed": "NC=CC=C[C](F)F + [H]", "bond_dissociation_enthalpy_kj_per_mol": 364}
{"bond": "N-H", "radicals_formed": "[NH]C=CC=CC(F)F + [H]", "bond_dissociation_enthalpy_kj_per_mol": 350}